Reaction enthalpies from bond strengths (computed, isolated molecules, 298.15 K, bond dissociation enthalpies in kcal/mol, ±0.5 kcal/mol)

NC(OC(F)(F)F)C(=O)O + O → NO + O=C(O)COC(F)(F)F: ΔH 46.6 kcal/mol
  broken: N-C in NC(OC(F)(F)F)C(=O)O 83.9, O-H in O 118.6
  formed: N-O in NO 63.6, C-H in O=C(O)COC(F)(F)F 92.3